# Heats of reaction (computed, isolated molecules, 298.15 K, from a machine-learned potential, ±3 kJ/mol)

reaction: heat of reaction (kJ/mol), ΔG (kJ/mol)
C1CCNC2CCCCNC2CC1 + ClCl (chlorine) → ClC1CCC2NCCCCCC2NC1 + Cl (hydrogen chloride): -139, -136
C1CCNC2CCCCNC2CC1 + ClCl (chlorine) → ClC1CCNC2CCCCCNC2C1 + Cl (hydrogen chloride): -131, -128
C1CCNC2CCOCC2CC1 + ClCl (chlorine) → ClC1COCC2CCCCCNC12 + Cl (hydrogen chloride): -134, -132
C1CCNC2CCOCC2CC1 + ClCl (chlorine) → ClC1CCCCC2COCCC2N1 + Cl (hydrogen chloride): -162, -160
C1CCNCNC1 + ClCl (chlorine) → ClC1CCCNCN1 + Cl (hydrogen chloride): -157, -154
C1CCNCNC1 + ClCl (chlorine) → ClC1NCCCCN1 + Cl (hydrogen chloride): -160, -160